Conformers (computed, gas phase, atoms numbered as in the SMILES, hydrogens last, ±0.4 kJ/mol):

**C=C[C@H](CC(=O)O)O/C=C\c1ccc(OC)cc1**

| conformer | shape | ΔE (kJ/mol) |
| --- | --- | --- |
| 1 | C1-C2-C3-C4 113°; C2-C3-C4-C5 171°; C3-C4-C5-O6 -36°; C4-C5-O7-H25 179°; C2-C3-O8-C9 -80° | 0.00 |
| 2 | C1-C2-C3-C4 -118°; C2-C3-C4-C5 176°; C3-C4-C5-O6 -48°; C4-C5-O7-H25 180°; C2-C3-O8-C9 -72° | 1.96 |
| 3 | C1-C2-C3-C4 -106°; C2-C3-C4-C5 73°; C3-C4-C5-O6 33°; C4-C5-O7-H25 -178°; C2-C3-O8-C9 -162° | 6.16 |
| 4 | C1-C2-C3-C4 -115°; C2-C3-C4-C5 -64°; C3-C4-C5-O6 15°; C4-C5-O7-H25 -179°; C2-C3-O8-C9 -70° | 7.56 |
| 5 | C1-C2-C3-C4 -113°; C2-C3-C4-C5 166°; C3-C4-C5-O6 -35°; C4-C5-O7-H25 178°; C2-C3-O8-C9 -153° | 7.81 |

**C[S@](=O)[C@H]1C[C@@H]1c1ccco1**

| conformer | shape | ΔE (kJ/mol) |
| --- | --- | --- |
| 1 | C1-S2-C4-C5 79°; C5-C6-C7-C8 147° | 0.00 |
| 2 | C1-S2-C4-C5 80°; C5-C6-C7-C8 20° | 3.94 |
| 3 | C1-S2-C4-C5 -158°; C5-C6-C7-C8 146° | 6.64 |
| 4 | C1-S2-C4-C5 -159°; C5-C6-C7-C8 -85° | 10.15 |

**C[S@](=O)[C@@H]1C[C@@H]1c1ccco1**

| conformer | shape | ΔE (kJ/mol) |
| --- | --- | --- |
| 1 | C1-S2-C4-C5 -94°; C5-C6-C7-C8 -119° | 0.00 |
| 2 | C1-S2-C4-C5 130°; C5-C6-C7-C8 0° | 1.62 |
| 3 | C1-S2-C4-C5 -88°; C5-C6-C7-C8 22° | 4.00 |
| 4 | C1-S2-C4-C5 144°; C5-C6-C7-C8 -166° | 9.24 |

**C1CCS[C@H]2CCC[C@H]3CCCC[C@]32CC1**

| conformer | shape | ΔE (kJ/mol) |
| --- | --- | --- |
| 1 | differs in other angles | 0.00 |
| 2 | differs in other angles | 7.68 |
| 3 | S4 on C5 equatorial; C10 on C9 equatorial; C13 on C14 axial; C15 on C14 equatorial; C8 on C9 axial; C15 on C14 axial; C5 on C14 equatorial | 10.67 |
| 4 | differs in other angles | 14.31 |
| 5 | differs in other angles | 22.87 |

**C1CCS[C@H]2CCC[C@@H]3CCCC[C@]32CC1**

| conformer | shape | ΔE (kJ/mol) |
| --- | --- | --- |
| 1 | differs in other angles | 0.00 |
| 2 | differs in other angles | 5.07 |
| 3 | differs in other angles | 21.93 |
| 4 | differs in other angles | 27.00 |

**C=C/C=C(/OC)C(=O)c1ccc(N)cc1**

| conformer | shape | ΔE (kJ/mol) |
| --- | --- | --- |
| 1 | C1-C2-C3-C4 178°; C3-C4-O5-C6 -1°; C3-C4-C7-O8 49°; C4-C7-C9-C10 17°; C11-C12-N13-H25 24° | 0.00 |
| 2 | C1-C2-C3-C4 -178°; C3-C4-O5-C6 131°; C3-C4-C7-O8 -47°; C4-C7-C9-C10 167°; C11-C12-N13-H25 159° | 5.93 |